# Computed proton affinities (isolated molecules, 298.15 K, ±2 kJ/mol)

## Nc1cccc(CCCl)c1

| ion formed | atom | proton affinity (kJ/mol) |
| --- | --- | --- |
| [NH3+]c1cccc(CCCl)c1 | N | 886 |

## Nc1cccc(CCS)c1

| ion formed | atom | proton affinity (kJ/mol) |
| --- | --- | --- |
| [NH3+]c1cccc(CCS)c1 | N | 884 |
| Nc1cccc(CC[SH2+])c1 | S | 837 |